**Computed bonds broken and formed (isolated molecules, 298.15 K, bond dissociation enthalpies in kJ/mol, from a machine-learned potential, ±3 kJ/mol)**

Nc1csc(Cc2ccccc2)n1 + chloromethane, CCl -> Cc1csc(Cc2ccccc2)n1 + NCl: ΔH 93.6 kJ/mol
  broken: C-N in Nc1csc(Cc2ccccc2)n1 445.9, C-Cl in chloromethane, CCl 349.7
  formed: C-C in Cc1csc(Cc2ccccc2)n1 445.6, N-Cl in NCl 256.4